## Reaction thermochemistry (computed, gas phase, 298.15 K, from a machine-learned potential, ±3 kJ/mol)

reaction	reaction enthalpy (kJ/mol)
C=C(C=CC(C)C)c1ccc(C)cc1 + [H][H] = Cc1ccc(C(C)C=CC(C)C)cc1	-101
C=C(C=CC(C)C)c1ccc(C)cc1 + Br = C=C(c1ccc(C)cc1)C(Br)CC(C)C	-57
C=C(C=CC(C)C)c1ccc(C)cc1 + ClCl = C=C(C=CC(C)C)c1ccc(CCl)cc1 + Cl	-112
C=C(C=CC(C)C)c1ccc(C)cc1 + Cl = Cc1ccc(C(C)(Cl)C=CC(C)C)cc1	-44
C=C(C=CC(C)C)c1ccc([N+](=O)[O-])cc1 + BrBr = CC(C)C=CC(Br)(CBr)c1ccc([N+](=O)[O-])cc1	-90
C=C(C=CC(C)C)c1ccc([N+](=O)[O-])cc1 + BrBr = C=C(c1ccc([N+](=O)[O-])cc1)C(Br)C(Br)C(C)C	-106
C=C(C=CC(C)C)c1ccc([N+](=O)[O-])cc1 + Br = CC(C)C=CC(CBr)c1ccc([N+](=O)[O-])cc1	-45
C=C(C=CC(C)C)c1ccc([N+](=O)[O-])cc1 + Br = C=C(CC(Br)C(C)C)c1ccc([N+](=O)[O-])cc1	-63
C=C(C=CC(F)(F)F)C1CC1 + O = CC(O)(C=CC(F)(F)F)C1CC1	-37
C=C(C=CC(F)(F)F)C1CC1 + O = OCC(C=CC(F)(F)F)C1CC1	-16
C=C(C=CC(F)(F)F)C1CC1 + C=CC=C = C=C(C1CC1)C1CC=CCC1C(F)(F)F	-153
C=C(C=CC(F)(F)F)C1CC1 + C=CC=C = FC(F)(F)C=CC1(C2CC2)CC=CCC1	-145
C=C(C=CC(F)(F)F)[N+](=O)[O-] + [H][H] = C=C(CCC(F)(F)F)[N+](=O)[O-]	-139
C=C(C=CC(F)(F)F)[N+](=O)[O-] + BrBr = C=C(C(Br)C(Br)C(F)(F)F)[N+](=O)[O-]	-83
C=C(C=CC(F)(F)F)[N+](=O)[O-] + C=C = O=[N+]([O-])C1=CC(C(F)(F)F)CCC1	-202
C=C(C=CC(F)(F)F)[N+](=O)[O-] + Cl = C=C(C(Cl)CC(F)(F)F)[N+](=O)[O-]	-54